**Bond dissociation enthalpies (computed, gas phase, 298.15 K, ±0.6 kcal/mol)**

CP(CCO)CC(C)(CO)c1cnnnc1F

bond	radicals formed	bond dissociation enthalpy (kcal/mol)
C-C	C[C](CP(C)CCO)c1cnnnc1F + [CH2]O	71.7
C-C	[CH2]P(C)CCO + C[C](CO)c1cnnnc1F	73.5
C-P	methyl radical, [CH3] + CC(CO)(C[P]CCO)c1cnnnc1F	74.7
C-P	C[P]CC(C)(CO)c1cnnnc1F + [CH2]CO	75.1
C-P	C[P]CCO + [CH2]C(C)(CO)c1cnnnc1F	75.3
C-C	CP(CCO)C[C](CO)c1cnnnc1F + methyl radical, [CH3]	75.5
C-C	[CH2]P(C)CC(C)(CO)c1cnnnc1F + [CH2]O	83.8
C-H	CP([CH]CO)CC(C)(CO)c1cnnnc1F + hydrogen atom, [H]	93.7
C-H	CP(C[CH]O)CC(C)(CO)c1cnnnc1F + hydrogen atom, [H]	94.2
C-O	[CH2]CP(C)CC(C)(CO)c1cnnnc1F + hydroxyl radical, [OH]	94.7
C-H	CP(CCO)CC(C)([CH]O)c1cnnnc1F + hydrogen atom, [H]	96.2
C-H	CP([CH]C(C)(CO)c1cnnnc1F)CCO + hydrogen atom, [H]	96.5
C-O	[CH2]C(C)(CP(C)CCO)c1cnnnc1F + hydroxyl radical, [OH]	96.6
C-H	[CH2]P(CCO)CC(C)(CO)c1cnnnc1F + hydrogen atom, [H]	97.7
C-C	C[C](CO)CP(C)CCO + Fc1[c]cnnn1	101.1
C-H	[CH2]C(CO)(CP(C)CCO)c1cnnnc1F + hydrogen atom, [H]	102.6
O-H	CP(CCO)CC(C)(C[O])c1cnnnc1F + hydrogen atom, [H]	106.1
O-H	CP(CC[O])CC(C)(CO)c1cnnnc1F + hydrogen atom, [H]	106.6
C-H	CP(CCO)CC(C)(CO)c1[c]nnnc1F + hydrogen atom, [H]	107.7
C-F	CP(CCO)CC(C)(CO)c1[c]nnnc1 + fluorine atom, [F]	122.4

COC(=O)C=Cc1ccc(OC)cc1

bond	radicals formed	bond dissociation enthalpy (kcal/mol)
C-O	COC(=O)C=Cc1ccc([O])cc1 + methyl radical, [CH3]	62.7
C-O	methyl radical, [CH3] + COc1ccc(C=CC([O])=O)cc1	87.4
C-H	[CH2]Oc1ccc(C=CC(=O)OC)cc1 + hydrogen atom, [H]	97.9
C-H	[CH2]OC(=O)C=Cc1ccc(OC)cc1 + hydrogen atom, [H]	98.8
C-O	methoxy radical, C[O] + COc1ccc(C=C[C]=O)cc1	99.4
C-O	COC(=O)C=Cc1cc[c]cc1 + methoxy radical, C[O]	102.7
C-H	COC(=O)C=[C]c1ccc(OC)cc1 + hydrogen atom, [H]	106.0
C-C	CO[C]=O + [CH]=Cc1ccc(OC)cc1	107.2
C-H	COC(=O)C=Cc1[c]cc(OC)cc1 + hydrogen atom, [H]	112.3
C-H	COC(=O)[C]=Cc1ccc(OC)cc1 + hydrogen atom, [H]	112.4
C-H	COC(=O)C=Cc1c[c]c(OC)cc1 + hydrogen atom, [H]	112.8
C-C	[CH]=CC(=O)OC + COc1cc[c]cc1	120.6